Starfish cut from copper, Cu36, calculated:

Root-mean-square spreads of the atoms along three axes (Å): as cut 3.7 × 3.4 × 1.0, relaxed 2.6 × 2.0 × 1.5

Energy released: 19.2 eV, error not measured

* * *

Starfish cut from silicon carbide, C16H30Si16, heated, 1.5 ps at each temperature:

| temperature (K) | bonds left from before heating | pieces | outcome |
| --- | --- | --- | --- |
| 300 | 100% | 1 | holds its shape |
| 700 | 100% | 1 | holds its shape |
| 1100 | 100% | 1 | holds its shape |
| 1600 | 100% | 1 | holds its shape |
| 2200 | 100% | 1 | holds its shape |

* * *

Starfish cut from silicon, H32Si20, heated, 1.5 ps at each temperature:

temperature (K)  bonds left from before heating  pieces  outcome
300              100%                            1       holds its shape
700              100%                            1       holds its shape
1100             100%                            1       holds its shape
1600             100%                            1       holds its shape
2200             100%                            1       holds its shape